Calculated electron affinities of radicals (isolated molecules, 298.15 K, ±1.8 kJ/mol):

| radical | anion | electron affinity (kJ/mol) |
| --- | --- | --- |
| CC#CCC=N[O] | CC#CCC=N[O-] | 159.7 |